Vibrations of CC(C)C/C=C/CC#N, C8H13N (computed, isolated molecules, harmonic)

Vibrational wavenumbers, cm⁻¹: 36, 65, 76, 133, 187, 222, 254, 271, 312, 330, 358, 412, 419, 486, 673, 750, 846, 867, 904, 933, 963, 970, 979, 1000, 1028, 1084, 1146, 1164, 1203, 1241, 1248, 1300, 1327, 1342, 1370, 1374, 1388, 1407, 1422, 1476, 1482, 1494, 1500, 1510, 1516, 1728, 2302, 3014, 3019, 3026, 3029, 3049, 3063, 3084, 3097, 3102, 3112, 3119, 3138, 3158
Zero-point energy: 120.8 kcal/mol
Entropy at 298.15 K (vibrations below 60 cm^-1 counted as 60): 425.6 J/(mol K)
Rotational constants (GHz): 3.476, 0.652, 0.633